Calculated geometry (gas phase, Å, at the energy minimum)

C[C@@H]1CCC[C@H](Br)N1, C6H12BrN

Rotational constants (GHz): 2.202, 1.002, 0.866

20
C[C@@H]1CCC[C@H](Br)N1
C -0.0141 0.1382 1.2161
Br -0.4527 2.0629 -1.8363
H -1.3032 -1.6729 -1.2469
H 1.3939 1.5264 0.2952
H -0.3228 -0.0837 2.2395
H 1.7759 1.0660 1.9625
C 0.7205 -1.0464 -0.8902
C 0.9681 1.3060 1.2706
H 1.3797 -0.2298 -1.1880
C -1.3207 0.3994 -0.8848
H 1.5908 -1.2750 1.0822
H -0.6237 -0.7162 -2.5674
C -0.6603 -0.8202 -1.4864
C 0.6112 -1.1237 0.6282
H 1.1498 -1.9673 -1.2837
H -0.0103 -1.9812 0.8953
N -1.2570 0.4381 0.4986
H -2.3349 0.5571 -1.2283
H 0.4734 2.2097 1.6261
H -1.7638 1.2126 0.8977

C[C@@H]1CCC[C@H](C=O)N1, C7H13NO

Rotational constants (GHz): 2.429, 1.282, 0.889

22
C[C@@H]1CCC[C@H](C=O)N1
H 0.1409 -1.4655 -2.9773
H 1.5151 0.4968 1.1103
O 0.7163 3.3069 0.5876
H -0.6224 -2.3902 -0.6916
C -0.5179 -1.3016 1.1737
N 0.2100 0.8641 -0.5329
H -0.9244 -0.0662 -2.7653
C -0.7065 -1.3609 -0.3391
C 0.5228 0.9336 0.8724
C -0.5118 0.1426 1.6641
H 0.7759 1.5221 -1.0536
H -1.4913 0.5982 1.5039
H 0.8014 0.1681 -3.0632
C 0.6185 2.3627 1.3316
H 1.3149 -0.9103 -0.8716
H 0.6252 2.5007 2.4286
H -1.2976 -1.8724 1.6785
H 0.4375 -1.7656 1.4356
H -0.2839 0.1882 2.7307
C 0.0690 -0.4627 -2.5584
C 0.3126 -0.4895 -1.0632
H -1.7041 -0.9991 -0.6006

C[C@@H]1CCC[C@@H]([N+](=O)[O-])N1, C6H12N2O2

Rotational constants (GHz): 2.053, 1.151, 0.889

22
C[C@@H]1CCC[C@@H]([N+](=O)[O-])N1
C 1.6722 0.2414 0.7253
H 1.1405 1.5231 -0.9166
C 0.4436 -0.4709 -1.3318
N -0.6108 -0.5990 0.8546
C 0.3440 0.2492 1.4573
H 0.4660 -0.0074 2.5088
H -1.5143 -2.3801 -0.9320
H -2.1328 -1.1971 -2.0974
C -1.8959 -1.3660 -1.0479
H 0.2611 -0.2634 -2.3868
N -0.1709 1.7280 1.5613
C 1.4769 0.4940 -0.7640
O -1.3766 1.9025 1.4903
C -0.8676 -0.3613 -0.5705
H 2.4295 0.3935 -1.2831
H -2.8205 -1.2786 -0.4764
H 2.3380 0.9741 1.1715
H 0.8095 -1.4983 -1.2526
H -1.2676 0.6507 -0.7203
H 2.0998 -0.7498 0.8812
H -1.4776 -0.5895 1.3743
O 0.6535 2.6053 1.7548

CC[C@@H]1CCC[C@H](C(=O)O)N1, C8H15NO2

Rotational constants (GHz): 1.582, 0.765, 0.571

26
CC[C@@H]1CCC[C@H](C(=O)O)N1
C -0.9229 1.8696 1.9754
H 3.1660 0.7196 0.1757
H -2.6175 -1.5179 -0.7336
H 0.0943 -2.2849 -1.9439
H 2.0424 1.4590 -0.9536
C -0.1754 1.4189 0.7289
H 2.0918 -0.9941 -1.3202
H -1.1736 0.0454 2.2416
H -0.3756 -2.5067 -0.2660
H -2.1199 -1.1329 -2.3840
C 1.5577 -0.5781 -0.4649
C 0.0789 -0.4927 -0.8024
C -0.5023 -1.8580 -1.1354
C 2.1115 0.7898 -0.0914
O -1.3895 0.8611 2.7288
N -0.6497 0.0912 0.3320
H -1.6250 0.1707 0.0662
O -1.0465 3.0194 2.2924
C -1.9665 -1.8229 -1.5531
H 1.6439 2.3759 1.3206
C 1.3146 1.3692 1.0671
H 1.4504 0.7417 1.9519
H -2.3020 -2.8074 -1.8735
H 1.6847 -1.2699 0.3725
H -0.0280 0.1558 -1.6875
H -0.3416 2.1781 -0.0434